## Tautomers (calculated, isolated molecules, 298.15 K, ±0.02 eV)

tautomer A	tautomer B	ΔH (A to B) (eV)	ΔG (A to B) (eV)	B at equilibrium (%)
C=C(COC=CN)[N+](=O)[O-]	C=C(COCC=N)[N+](=O)[O-]	0.100	0.099	2
C=C(COC=CN)c1ccccc1	C=C(COCC=N)c1ccccc1	0.010	0.020	32